Calculated conformers (isolated molecules, atoms numbered as in the SMILES, hydrogens last, ±0.1 kcal/mol):

**C[Si](C)(CB(O)O)c1nnn(CN)n1**

| conformer | shape | relative energy (kcal/mol) |
| --- | --- | --- |
| 1 | C1-Si2-C4-B5 -171°; Si2-C4-B5-O6 112°; C4-B5-O6-H23 -178°; C4-B5-O7-H24 4°; C1-Si2-C8-N9 -141°; hydrogen bond O7-H···N9 1.93 Å | 0.00 |
| 2 | C1-Si2-C4-B5 -173°; Si2-C4-B5-O6 -68°; C4-B5-O6-H23 5°; C4-B5-O7-H24 -178°; C1-Si2-C8-N9 -138°; hydrogen bond O6-H···N9 1.93 Å | 0.01 |
| 3 | C1-Si2-C4-B5 46°; Si2-C4-B5-O6 -113°; C4-B5-O6-H23 178°; C4-B5-O7-H24 -5°; C1-Si2-C8-N9 78°; hydrogen bond O7-H···N14 1.97 Å | 1.55 |
| 4 | C1-Si2-C4-B5 -47°; Si2-C4-B5-O6 111°; C4-B5-O6-H23 -178°; C4-B5-O7-H24 6°; C1-Si2-C8-N9 -73°; hydrogen bond O7-H···N14 1.97 Å | 4.46 |
| 5 | C1-Si2-C4-B5 66°; Si2-C4-B5-O6 -85°; C4-B5-O6-H23 -1°; C4-B5-O7-H24 -176°; C1-Si2-C8-N9 -27° | 5.64 |

**C=C[C@H](Cl)S/C=C/F**

| conformer | shape | relative energy (kcal/mol) |
| --- | --- | --- |
| 1 | C1-C2-C3-Cl4 -120°; C2-C3-S5-C6 -179°; C3-S5-C6-C7 119° | 0.00 |
| 2 | C1-C2-C3-Cl4 -118°; C2-C3-S5-C6 62°; C3-S5-C6-C7 -119° | 0.17 |
| 3 | C1-C2-C3-Cl4 -127°; C2-C3-S5-C6 -64°; C3-S5-C6-C7 -117° | 0.23 |
| 4 | C1-C2-C3-Cl4 6°; C2-C3-S5-C6 59°; C3-S5-C6-C7 -178° | 2.18 |
| 5 | C1-C2-C3-Cl4 115°; C2-C3-S5-C6 -77°; C3-S5-C6-C7 125° | 2.55 |